Relaxed molecules: computed positions (pm); atoms in the order of the SMILES, hydrogens last

**NC(=O)CNC(=O)[C@H](N)C1CCC1**

atom x y z
N1 -234.7 -222.2 -26.3
C2 -217.2 -223.3 -160.3
O3 -209.3 -324.5 -227.4
C4 -209.0 -84.3 -223.1
N5 -94.2 -8.3 -178.2
C6 -93.2 58.2 -61.4
O7 -187.9 59.3 16.8
C8 37.5 128.1 -27.6
N9 118.2 150.9 -147.2
C10 115.3 40.3 68.8
C11 56.1 10.4 208.1
C12 198.9 22.3 265.9
C13 238.6 101.6 139.5
H14 -239.2 -134.5 23.5
H15 -237.8 -310.1 22.0
H16 -202.8 -97.7 -330.6
H17 -299.2 -28.3 -198.1
H18 -9.4 -4.5 -232.5
H19 9.6 220.1 24.8
H20 86.4 232.7 -197.4
H21 214.4 167.7 -121.1
H22 143.1 -52.5 18.1
H23 -7.8 92.2 241.0
H24 2.7 -83.3 221.1
H25 248.7 -74.4 268.8
H26 210.9 71.5 362.0
H27 337.1 83.5 96.6
H28 224.7 208.8 154.2

**CC(=O)O/N=C/C=C/O**

atom x y z
C1 -162.0 -225.6 -122.7
C2 -211.8 -88.7 -157.9
O3 -306.1 -65.2 -227.7
O4 -144.5 19.0 -106.3
N5 -33.9 -15.8 -25.6
C6 21.0 91.8 17.1
C7 137.1 83.8 102.1
C8 195.8 195.2 147.8
O9 304.4 201.0 227.6
H10 -162.0 -239.6 -15.0
H11 -59.5 -238.4 -156.6
H12 -227.5 -297.4 -170.9
H13 -19.5 188.8 -10.3
H14 174.9 -14.5 127.4
H15 159.1 293.9 123.5
H16 334.4 111.8 247.3